Calculated heats of reaction (gas phase, 298.15 K, ±4 kJ/mol)

| reaction | reaction enthalpy (kJ/mol) | ΔG (kJ/mol) |
| --- | --- | --- |
| CS(=O)(=O)c1cccc(C(=O)OC[N+](=O)[O-])c1 + O[N+](=O)[O-] -> CS(=O)(=O)c1ccc([N+](=O)[O-])c(C(=O)OC[N+](=O)[O-])c1 + O | -86.8 | -80.2 |
| CS(=O)(=O)c1cccc(C(=O)OC[N+](=O)[O-])c1 + O[N+](=O)[O-] -> CS(=O)(=O)c1cccc(C(=O)OC[N+](=O)[O-])c1[N+](=O)[O-] + O | -74.8 | -66.1 |
| CSCOC(=O)c1cccc(-c2ccccc2)c1 + C -> CSCOC=O + Cc1cccc(-c2ccccc2)c1 | 46.0 | 30.1 |
| CSCOC(=O)c1cccc(-c2ccccc2)c1 + O[N+](=O)[O-] -> CSCOC(=O)c1cc(-c2ccccc2)ccc1[N+](=O)[O-] + O | -102.9 | -96.3 |
| CSCOC(=O)c1cccc(Br)c1 + C -> CSCOC=O + Cc1cccc(Br)c1 | 42.9 | 27.9 |
| CSCOC(=O)c1cccc(Br)c1 + ClCl -> CSC(Cl)OC(=O)c1cccc(Br)c1 + Cl | -114.7 | -111.6 |
| CSCOC(=O)c1cccc(C#N)c1 + O -> CSCOC(=O)c1cccc(C(N)=O)c1 | -76.4 | -28.8 |
| CSCOC(=O)c1cccc(C#N)c1 + O[N+](=O)[O-] -> CSCOC(=O)c1cc(C#N)ccc1[N+](=O)[O-] + O | -91.9 | -86.1 |